**Computed electron affinities of radicals (isolated molecules, 298.15 K, ±0.6 kcal/mol)**

| radical | anion | electron affinity (kcal/mol) |
| --- | --- | --- |
| [NH]C1CCCC(O)N1 | [NH-]C1CCCC(O)N1 | 28.4 |
| NC1CCCC(O)[N]1 | NC1CCCC(O)[N-]1 | 32.2 |
| N#Cc1ccc(C[CH]C(N)=O)cc1 | N#Cc1ccc(C[CH-]C(N)=O)cc1 | 47.2 |
| [CH2]C(=O)NCC(=O)N(C)CC(=O)O | [CH2-]C(=O)NCC(=O)N(C)CC(=O)O | 47.3 |
| NC1CCCC([O])N1 | NC1CCCC([O-])N1 | 51.7 |
| CC(=O)NCC(=O)N(C)[CH]C(=O)O | CC(=O)NCC(=O)N(C)[CH-]C(=O)O | 54.2 |
| CC(=O)N[CH]C(=O)N(C)CC(=O)O | CC(=O)N[CH-]C(=O)N(C)CC(=O)O | 55.1 |
| C=CC1=Cc2cccc(C=C)c2[N]1 | C=Cc1cc2cccc(C=C)c2[n-]1 | 61.5 |
| C#CC(C=C)[N]C(=O)c1ccccc1 | C#CC(C=C)[N-]C(=O)c1ccccc1 | 75.7 |
| N#Cc1ccc(CCC([NH])=O)cc1 | N#Cc1ccc(CCC([NH-])=O)cc1 | 76.0 |
| [C]#Cc1ccccc1Cl | [C-]#Cc1ccccc1Cl | 77.5 |
| [C]#CC(C=C)NC(=O)c1ccccc1 | [C-]#CC(C=C)NC(=O)c1ccccc1 | 80.6 |
| CC(=O)[N]CC(=O)N(C)CC(=O)O | CC(=O)[N-]CC(=O)N(C)CC(=O)O | 82.5 |
| [O]C(=O)c1cnsn1 | O=C([O-])c1cnsn1 | 93.3 |
| CC(=O)NCC(=O)N(C)CC([O])=O | CC(=O)NCC(=O)N(C)CC(=O)[O-] | 95.3 |